**Bond strengths of C[Si](C)(C)[SiH2]CC1CCC1, calculated (isolated molecules, 298.15 K, ±2 kJ/mol)**

bond: radicals formed; bond dissociation enthalpy (kJ/mol)
Si-Si: C[Si](C)C + [SiH2]CC1CCC1; 333.3
C-Si: C[Si](C)(C)[SiH2] + [CH2]C1CCC1; 342.0
C-C: [CH2][SiH2][Si](C)(C)C + [CH]1CCC1; 365.2
C-Si: methyl radical ([CH3]) + C[Si](C)[SiH2]CC1CCC1; 370.0
Si-H: C[Si](C)(C)[SiH]CC1CCC1 + hydrogen atom ([H]); 372.6
C-H: C[Si](C)(C)[SiH2][CH]C1CCC1 + hydrogen atom ([H]); 401.4
C-H: C[Si](C)(C)[SiH2]C[C]1CCC1 + hydrogen atom ([H]); 401.6
C-H: [CH2][Si](C)(C)[SiH2]CC1CCC1 + hydrogen atom ([H]); 418.9
C-H: C[Si](C)(C)[SiH2]CC1C[CH]C1 + hydrogen atom ([H]); 419.4
C-H: C[Si](C)(C)[SiH2]CC1[CH]CC1 + hydrogen atom ([H]); 420.5